Molecules in contact, computed (isolated molecules, best geometry found, against the relaxed molecules far apart, ±0.4 kJ/mol)

| pair | binding energy (kJ/mol) |
| --- | --- |
| CSCCCN with C#N | 26.3 |
| CCO with Br | 25.3 |
| O=C=NC[SiH3] with FC(F)F | 15.7 |
| ClCl with N#N | 4.3 |
| CO[SiH2]CO with C=O | 26.0 |
| FCCC1CC1 with FC(F)F | 15.0 |

20
CSCCCN and C#N, binding energy 26.3 kJ/mol
C -2.760 -1.094 1.413
S -1.105 -1.574 1.934
C -0.279 -1.594 0.325
C 0.043 -0.218 -0.243
C 1.142 0.486 0.531
N 1.353 1.838 -0.003
H -3.375 -1.067 2.309
H -2.769 -0.107 0.955
H -3.171 -1.827 0.723
H 0.638 -2.165 0.477
H -0.901 -2.164 -0.365
H -0.858 0.401 -0.241
H 0.346 -0.326 -1.286
H 0.893 0.483 1.595
H 2.076 -0.068 0.413
H 2.101 2.296 0.501
H 0.524 2.397 0.161
C 2.033 1.444 -3.045
N 2.249 1.187 -4.149
H 1.820 1.672 -2.006

11
CCO and Br, binding energy 25.3 kJ/mol
C 0.168 -1.211 0.144
C 0.764 0.166 0.336
O -0.235 1.157 0.592
H 0.954 -1.932 -0.079
H -0.545 -1.208 -0.679
H -0.343 -1.543 1.048
H 1.266 0.499 -0.570
H 1.495 0.168 1.146
H -0.758 0.876 1.346
Br -1.649 1.557 -2.309
H -1.117 1.472 -0.975

15
O=C=NC[SiH3] and FC(F)F, binding energy 15.7 kJ/mol
O -2.208 -1.752 2.032
C -1.572 -0.944 1.471
N -0.801 -0.183 0.942
C -0.950 1.023 0.141
Si -1.254 0.569 -1.665
H -1.755 1.644 0.534
H -0.026 1.591 0.226
H -2.511 -0.197 -1.749
H -1.354 1.802 -2.469
H -0.134 -0.262 -2.139
F 3.381 -1.376 -0.136
C 2.459 -0.696 0.540
F 2.937 -0.432 1.753
F 2.256 0.465 -0.089
H 1.531 -1.253 0.606